Geometry (computed, isolated molecules, Å, at the energy minimum)

52
C15H29BN2O5
O 0.3812 5.4431 -1.0186
H 1.4820 0.7404 -1.8964
H -0.6480 -1.0363 3.1028
C -2.1033 -3.5026 -1.2500
H -0.9444 3.5101 -3.1432
H 2.1303 -0.5347 1.9628
C 0.6599 0.0721 -0.0340
H -1.2568 3.5893 -1.4145
C 1.1436 -0.1949 2.3046
O -1.8129 -4.5191 -2.2012
H 1.1875 -0.8829 0.0049
H 0.0943 -3.4755 2.2086
H -2.9684 -3.7810 -0.6383
H -1.9105 -2.8192 1.4185
H -2.5674 0.7804 -1.0614
N 2.1042 5.2338 -2.4581
H -0.6036 -4.3361 -0.0080
O 0.5346 0.5827 1.2941
C 1.2945 2.5265 -0.6622
C -1.5084 1.0448 -0.9846
H 1.0623 -2.5376 1.1088
C -0.6971 3.0495 -2.1852
H -1.7612 1.5047 -2.9490
C -1.5677 -1.0129 0.4080
C 1.5507 1.0180 -0.8437
C 1.0535 4.7382 -1.7484
C 0.3381 -1.4071 2.7976
H -1.4362 1.7778 -0.1774
N -1.0543 1.6379 -2.2446
H 2.5755 0.8121 -0.5278
H 0.6069 2.7085 0.1631
H -0.0501 -2.9918 -0.9849
H -2.5509 -4.5872 -2.8083
H 1.3086 0.4967 3.1323
H 2.2339 2.9946 -0.3623
H 2.3726 6.1887 -2.3048
C -0.8830 -3.3439 -0.3706
H -2.5678 -1.1347 -0.0169
B 1.0708 -1.9343 4.1110
H 0.4153 -0.5043 5.2584
H -1.7006 -0.3998 1.3008
H 2.6992 4.6365 -2.9974
O 0.9868 -1.2701 5.2988
H 1.8969 -3.4928 3.2948
H -2.3375 -2.5631 -1.7582
H -0.5980 -0.7985 -1.5122
H 1.3529 2.8829 -2.7812
O 1.8610 -3.0421 4.1381
C -0.7340 -0.2155 -0.5953
C -1.0867 -2.4097 0.8222
C 0.7917 3.2534 -1.9183
C 0.1599 -2.4946 1.7266

Structure: NC(=O)[C@H]1CC[C@H]2OC[C@H](B(O)O)C[C@H](CCO)C[C@H]2CNC1

52
C15H29BN2O5
H -0.1819 -4.1104 -5.5154
C 0.3205 1.8675 1.3042
C 0.7505 -0.4946 0.3153
H -0.5961 1.7931 3.2455
B -3.6596 0.6604 -1.8164
C -1.8660 -1.1417 -1.9408
C 0.3042 2.2220 2.7976
N 2.7665 3.6835 2.7252
C -1.2353 1.1515 -1.1192
H 3.3623 -0.2390 2.2866
C 1.7221 -1.0471 1.3715
H 2.4620 -0.0390 4.2809
H -1.0039 -3.6355 -2.2009
H 0.2469 -0.8712 -2.3479
H -3.4161 0.7606 0.0874
O -0.1706 -4.1593 -4.5588
H 1.3286 1.9692 0.9039
H 0.1851 3.3013 2.9192
H -2.3941 -1.5135 -1.0603
O -4.1305 0.8354 -0.5557
H -1.1783 -2.3564 -4.3746
H 2.4833 -1.6204 0.8410
H -0.6213 -0.0014 1.8783
H 1.2765 1.9549 4.6748
C 1.5055 1.7580 3.6218
H 1.9447 3.9842 2.2407
H 0.8609 -0.2925 3.5996
C -0.2579 -2.8405 -4.0358
H 1.3547 0.0490 -0.4182
C -0.2510 0.4725 0.9652
C 0.0951 -1.7080 -0.3646
N 2.3833 -0.0350 2.1748
H -0.3128 2.5900 0.7878
H -1.8356 0.6805 -3.0978
H 0.7335 -3.3931 -2.2512
H -0.7288 -2.0667 0.2600
H 0.5865 -2.2329 -4.3785
H -2.3313 -1.6360 -2.7959
H -1.4907 2.2156 -1.1201
O -1.4391 0.6084 0.1824
H -0.1847 1.0670 -1.3993
H 3.6416 4.1290 2.5169
O 3.8740 2.0461 3.7969
C 1.7925 0.2650 3.4773
H 0.8474 -2.5014 -0.3487
C 2.8214 2.4916 3.3748
H -4.2082 0.5948 -3.6806
C -0.3960 -1.5910 -1.8250
O -4.5926 0.7098 -2.8129
C -2.1167 0.3729 -2.0831
C -0.2222 -2.9440 -2.5265
H 1.1715 -1.7634 1.9987

Structure: NC(=O)[C@H]1CC[C@H]2OC[C@H](B(O)O)C[C@H](CCO)C[C@@H]2CNC1

52
C15H29BN2O5
H -2.7340 -1.7921 3.4362
H -2.8553 0.1230 2.3568
H 2.2334 -1.1754 -1.2091
O -3.3561 -2.3413 2.9411
H 1.4024 1.9329 -3.7582
H -0.0322 1.8617 3.6441
C 1.0365 -0.7969 -3.0029
C -2.1444 0.1057 1.5325
H 0.8941 -2.2565 -1.4497
O -0.9967 -0.3216 -0.9643
C -0.1410 1.5983 0.9263
H -0.9259 2.0958 0.3494
C 2.2802 1.4450 -3.3167
H 0.2631 1.8590 -1.9049
H 0.1204 -0.2172 -3.1272
H 2.0507 -0.0999 -4.7318
H 1.7879 0.7589 0.4557
O -1.4410 -0.4921 4.4522
C -2.0189 -1.3402 1.0083
H -4.5960 -3.5131 1.2659
H -1.5393 2.5121 3.0214
H 3.9791 0.3896 -1.8469
H -2.8778 0.9730 4.2024
C -0.8196 0.7367 2.0034
H 5.1310 -0.8702 -2.2286
O -3.9632 -2.9902 0.7679
H 0.4242 2.3963 1.4184
H 0.3511 -1.0684 0.3986
C 0.3422 -0.4517 -0.5031
C 1.0910 1.9131 -1.1919
H 2.9005 2.5985 -1.7843
N 2.3766 1.7425 -1.8855
C -1.8671 -1.3527 -0.5063
C 3.4996 -0.8142 -3.4230
B -3.1618 -2.2578 1.5912
H -1.5906 1.3847 5.3305
C -1.0187 1.5817 3.2688
N 4.3419 -0.3041 -2.4853
H -1.1124 -1.7648 1.4574
C 1.1904 -1.2090 -1.5282
H -2.8238 -1.1480 -0.9846
H 3.1608 1.8649 -3.8050
C -1.8033 0.8960 4.3789
H -1.5432 -0.7794 5.3606
C 0.8338 0.9224 -0.0567
H 0.9043 -1.7053 -3.5888
C 2.2079 -0.0408 -3.6526
H -2.5827 0.7268 0.7485
H 1.0623 2.9180 -0.7632
H -0.1457 -0.0744 2.2909
O 3.7486 -1.8283 -4.0508
H -1.5233 -2.3313 -0.8573

Structure: NC(=O)[C@H]1CC[C@@H]2OC[C@H](B(O)O)C[C@H](CCO)C[C@@H]2CNC1

31
C10H13F2N3S3
C -0.3027 1.3223 0.8749
C 2.2910 -3.4473 -1.0145
H -0.1206 0.4111 -3.1058
F -0.5875 1.9953 3.7923
H -2.2036 0.3355 0.7730
H 3.2675 -3.0007 -0.9420
C -1.1659 0.0873 1.0127
C 1.1112 -2.9837 -0.4863
C -0.0535 2.8787 2.9009
C 0.2509 0.1431 -2.1144
C -0.7350 -1.0296 0.0515
H 0.7269 1.0912 1.1700
H 1.0293 2.7562 2.9046
S 1.9608 -4.8772 -1.8403
C -0.6680 2.6475 1.5540
S 0.1020 3.5926 0.1792
N 0.7286 1.3602 -1.4412
H -0.9432 -1.6068 -1.9999
H -1.7418 2.8284 1.6114
H -1.8216 -0.1698 -1.5604
H 1.1212 -0.4942 -2.2684
H -1.1954 1.9499 -1.0136
H 1.5872 1.1644 -0.9440
H -1.3704 -1.8936 0.2403
N 0.3200 -4.8053 -1.4966
H -1.1487 -0.2834 2.0389
N 0.0322 -3.7758 -0.7793
F -0.3448 4.1237 3.3518
C -0.8604 -0.6755 -1.4360
S 0.9508 -1.5619 0.5212
C -0.2162 1.9175 -0.5338

Structure: FC(F)[C@H]1S[C@H]2NCC[C@@H](Sc3csnn3)C[C@@H]21

31
C10H13F2N3S3
C -0.5854 2.0341 0.3521
C -0.9136 1.8101 2.5933
H 1.0524 -0.5192 -2.0494
N -0.6269 -3.2398 -3.5427
H -1.6824 1.5362 3.3127
C 1.3872 -3.9766 -2.3757
C 0.0586 -0.8630 -0.1625
H 0.4656 2.3023 0.2649
S 0.6306 -4.3039 -3.8436
F 1.4145 2.2721 2.5256
S -1.3783 3.2269 1.5233
H 0.2933 1.7591 -2.4695
S 0.9484 -2.4534 -0.0943
C 0.6579 0.0704 -1.2210
H -1.8290 0.5400 1.1732
N -1.1427 1.8898 -0.9491
C 0.6151 -3.0637 -1.6991
H -2.0740 1.5029 -0.8806
H 2.3182 -4.4159 -2.0622
C 0.1305 -0.2915 1.2603
H 1.1575 0.0029 1.4805
H -0.1557 -1.0556 1.9856
F 0.6638 0.9422 4.0864
H -0.9811 0.5564 -2.5285
N -0.5045 -2.6774 -2.3890
H 1.5159 0.5816 -0.7786
H -0.9756 -1.1036 -0.4140
C -0.3080 1.0860 -1.8550
H 0.2966 2.9008 4.0414
C 0.3617 2.0553 3.3585
C -0.8104 0.8942 1.3571

Structure: FC(F)[C@H]1S[C@@H]2NCC[C@@H](Sc3csnn3)C[C@H]21